# Calculated bond strengths (isolated molecules, 298.15 K, ±3 kJ/mol)

## c1ccc(C2CN(c3ccccc3)CCO2)cc1

bond: radicals formed; bond dissociation enthalpy (kJ/mol)
- C-H: c1ccc([C]2CN(c3ccccc3)CCO2)cc1 + hydrogen atom, [H]; 342
- C-H: [CH]1COC(c2ccccc2)CN1c1ccccc1 + hydrogen atom, [H]; 361
- C-H: [CH]1C(c2ccccc2)OCCN1c1ccccc1 + hydrogen atom, [H]; 369
- C-N: c1ccc(C2C[N]CCO2)cc1 + phenyl radical, [c]1ccccc1; 378
- C-H: [CH]1CN(c2ccccc2)CC(c2ccccc2)O1 + hydrogen atom, [H]; 393
- C-C: phenyl radical, [c]1ccccc1 + [CH]1CN(c2ccccc2)CCO1; 405
- C-H: [c]1ccccc1N1CCOC(c2ccccc2)C1 + hydrogen atom, [H]; 445
- C-H: [c]1cccc(N2CCOC(c3ccccc3)C2)c1 + hydrogen atom, [H]; 448
- C-H: [c]1ccccc1C1CN(c2ccccc2)CCO1 + hydrogen atom, [H]; 449
- C-H: [c]1cccc(C2CN(c3ccccc3)CCO2)c1 + hydrogen atom, [H]; 449
- C-H: [c]1ccc(C2CN(c3ccccc3)CCO2)cc1 + hydrogen atom, [H]; 451
- C-H: [c]1ccc(N2CCOC(c3ccccc3)C2)cc1 + hydrogen atom, [H]; 454

## c1ccc(CC2CN(C3CC3)CCO2)cc1

- C-C: benzyl radical, [CH2]c1ccccc1 + [CH]1CN(C2CC2)CCO1; 323
- C-H: [CH](c1ccccc1)C1CN(C2CC2)CCO1 + hydrogen atom, [H]; 375
- C-N: c1ccc(CC2C[N]CCO2)cc1 + [CH]1CC1; 383
- C-H: [CH]1COC(Cc2ccccc2)CN1C1CC1 + hydrogen atom, [H]; 389
- C-H: [CH]1C(Cc2ccccc2)OCCN1C1CC1 + hydrogen atom, [H]; 391
- C-H: c1ccc(C[C]2CN(C3CC3)CCO2)cc1 + hydrogen atom, [H]; 401
- C-H: [CH]1CN(C2CC2)CC(Cc2ccccc2)O1 + hydrogen atom, [H]; 404
- C-H: c1ccc(CC2CN([C]3CC3)CCO2)cc1 + hydrogen atom, [H]; 418
- C-C: phenyl radical, [c]1ccccc1 + [CH2]C1CN(C2CC2)CCO1; 434
- C-H: [CH]1CC1N1CCOC(Cc2ccccc2)C1 + hydrogen atom, [H]; 458
- C-H: [c]1ccccc1CC1CN(C2CC2)CCO1 + hydrogen atom, [H]; 470
- C-H: [c]1cccc(CC2CN(C3CC3)CCO2)c1 + hydrogen atom, [H]; 470
- C-H: [c]1ccc(CC2CN(C3CC3)CCO2)cc1 + hydrogen atom, [H]; 472